# Reaction energies, computed (gas phase, 298.15 K, ±4 kJ/mol)

| reaction | heat of reaction (kJ/mol) | ΔG (kJ/mol) |
| --- | --- | --- |
| COC(=O)C1CCC(=O)C(S(C)(=O)=O)C1 + methanol, CO → COC(=O)C1CCC(O)(OC)C(S(C)(=O)=O)C1 | -61 | -2 |
| CC(c1ccncc1)C12CCCCC1NCCNC2 + chlorine, ClCl → CC(c1ccncc1Cl)C12CCCCC1NCCNC2 + hydrogen chloride, Cl | -103 | -100 |
| CS(=O)(=O)c1ccc(C(N)=O)[nH]1 + methane, C → Cc1ccc(S(C)(=O)=O)[nH]1 + formamide, NC=O | 40 | 28 |
| C#Cc1cc(-c2ccccc2)nc(NC(C)=O)n1 + water, O → C#Cc1cc(-c2ccccc2)nc(N)n1 + acetic acid, CC(=O)O | -11 | -19 |